# Computed tautomeric equilibria (isolated molecules, 298.15 K, machine-learned potential, ±0.02 eV)

tautomer A: tautomer B | ΔH (A to B) (eV) | ΔG (A to B) (eV) | B at equilibrium (%)
CN(C)C1=C(O)CCC(CO)C1: CN(C)C1CC(CO)CCC1=O | -0.168 | -0.159 | >99
CN(C)C1CC(CO)CC=C1O: CN(C)C1CC(CO)CCC1=O | -0.264 | -0.278 | >99
CC1=NC2=CC(=S)C=CC2=CC1: Cc1ccc2ccc(S)cc2n1 | -1.261 | -1.277 | >99
C=c1ccc2c(n1)CC(=S)CC=2: Cc1ccc2ccc(S)cc2n1 | -1.832 | -1.863 | >99
C=c1ccc2c(n1)C=C(S)CC=2: Cc1ccc2ccc(S)cc2n1 | -1.562 | -1.586 | >99
C=C1CC=C2C=CC(=S)CC2=N1: Cc1ccc2ccc(S)cc2n1 | -1.985 | -2.014 | >99